A relaxed molecule, calculated positions (Å). Atoms in the order of the SMILES, hydrogens last

Positions:
C1 2.122 -1.326 -3.877
C2 1.659 -1.099 -2.785
C3 1.090 -0.802 -1.511
C4 1.433 -1.453 -0.393
C5 0.869 -1.182 0.973
C6 -0.156 -0.085 1.019
C7 -1.508 -0.364 0.821
C8 -2.460 0.648 0.833
C9 -2.050 1.957 1.044
Cl10 -3.229 3.225 1.069
C11 -0.711 2.265 1.238
C12 0.227 1.239 1.222
H13 2.529 -1.531 -4.836
H14 0.351 -0.010 -1.478
H15 2.175 -2.241 -0.455
H16 0.434 -2.109 1.357
H17 1.696 -0.941 1.645
H18 -1.823 -1.386 0.656
H19 -3.507 0.429 0.685
H20 -0.411 3.289 1.399
H21 1.273 1.476 1.370

SMILES: C#C/C=C/Cc1ccc(Cl)cc1